Enthalpies of isomers of C16H24N4O, computed (gas phase, 298.15 K, from a machine-learned potential, ±1.3 kJ/mol):

isomer: enthalpy above the lowest of these (kJ/mol)
C[C@@H]1[C@@H](CCCc2nnc3c(n2)[C@H]2CCC[C@@H]32)C[C@H]1NO: 0.0
C[C@@H]1[C@H](CCCc2nnc3c(n2)[C@@H]2CCC[C@H]32)C[C@@H]1NO: 9.7